## Reaction thermochemistry, computed (gas phase, 298.15 K, ±0.03 eV)

reaction                                                               ΔH (eV)
CC(=O)c1cnc(Cc2ccccc2)nc1 + ClCl → CC(=O)c1cnc(C(Cl)c2ccccc2)nc1 + Cl  -1.132
FC1CN1Oc1ccccc1 + ClCl → FC1(Cl)CN1Oc1ccccc1 + Cl                      -1.125
CC(=O)C(CO)CO + ClCl → O=C(CCl)C(CO)CO + Cl                            -1.096